**Computed conformers (gas phase, atoms numbered as in the SMILES, hydrogens last, ±0.1 kcal/mol)**

c1nnncc1O[C@H]1C[C@H]2CNN[C@H]2[C@H]2CCC[C@H]21:

conformer	shape	ΔE (kcal/mol)
1	C5-C6-O7-C8 176°; C6-O7-C8-C9 162°; O7 on C8 equatorial; C11 on C10 equatorial; N13 on C14 axial; C16 on C15 equatorial; C18 on C19 axial	0.00
2	C5-C6-O7-C8 -9°; C6-O7-C8-C9 165°; O7 on C8 equatorial; C11 on C10 equatorial; N13 on C14 axial; C16 on C15 equatorial; C18 on C19 axial	0.01
3	C5-C6-O7-C8 3°; C6-O7-C8-C9 78°; O7 on C8 equatorial; C11 on C10 equatorial; N13 on C14 axial; C16 on C15 equatorial; C18 on C19 axial	0.23

c1nnncc1O[C@H]1C[C@H]2CNN[C@@H]2[C@H]2CCC[C@H]21:

conformer	shape	ΔE (kcal/mol)
1	C5-C6-O7-C8 -7°; C6-O7-C8-C9 162°; O7 on C8 equatorial; C11 on C10 equatorial; N13 on C14 equatorial; C16 on C15 equatorial; C18 on C19 axial	0.00
2	C5-C6-O7-C8 2°; C6-O7-C8-C9 77°; O7 on C8 equatorial; C11 on C10 equatorial; N13 on C14 equatorial; C16 on C15 equatorial; C18 on C19 axial	0.33
3	C5-C6-O7-C8 176°; C6-O7-C8-C9 161°; O7 on C8 equatorial; C11 on C10 equatorial; N13 on C14 equatorial; C16 on C15 equatorial; C18 on C19 axial	0.56
4	C5-C6-O7-C8 -177°; C6-O7-C8-C9 78°; O7 on C8 equatorial; C11 on C10 equatorial; N13 on C14 equatorial; C16 on C15 equatorial; C18 on C19 axial	0.94

N#CC[C@H](Cl)C=O:

conformer	shape	ΔE (kcal/mol)
1	C2-C3-C4-Cl5 -66°; C3-C4-C6-O7 -10°	0.00
2	C2-C3-C4-Cl5 -170°; C3-C4-C6-O7 2°	0.43
3	C2-C3-C4-Cl5 60°; C3-C4-C6-O7 -25°	0.85
4	C2-C3-C4-Cl5 -178°; C3-C4-C6-O7 -119°	1.74

C=C[C@H](CC#N)C[C@H](C=C)c1ccc(C)cc1:

conformer	shape	ΔE (kcal/mol)
1	C1-C2-C3-C4 -120°; C2-C3-C4-C5 -67°; C2-C3-C7-C8 180°; C3-C7-C8-C9 177°; C7-C8-C9-C10 -1°	0.00
2	C1-C2-C3-C4 5°; C2-C3-C4-C5 -73°; C2-C3-C7-C8 -179°; C3-C7-C8-C9 176°; C7-C8-C9-C10 111°	0.42
3	C1-C2-C3-C4 -117°; C2-C3-C4-C5 -63°; C2-C3-C7-C8 -67°; C3-C7-C8-C9 -69°; C7-C8-C9-C10 116°	0.46
4	C1-C2-C3-C4 -125°; C2-C3-C4-C5 179°; C2-C3-C7-C8 47°; C3-C7-C8-C9 -176°; C7-C8-C9-C10 114°	0.70
5	C1-C2-C3-C4 -113°; C2-C3-C4-C5 63°; C2-C3-C7-C8 -65°; C3-C7-C8-C9 -67°; C7-C8-C9-C10 116°	0.90

C=C[C@H](CC#N)C[C@@H](C=C)c1ccc(C)cc1:

conformer	shape	ΔE (kcal/mol)
1	C1-C2-C3-C4 -115°; C2-C3-C4-C5 -63°; C2-C3-C7-C8 -65°; C3-C7-C8-C9 176°; C7-C8-C9-C10 2°	0.00
2	C1-C2-C3-C4 -118°; C2-C3-C4-C5 177°; C2-C3-C7-C8 -65°; C3-C7-C8-C9 179°; C7-C8-C9-C10 -115°	0.04
3	C1-C2-C3-C4 -121°; C2-C3-C4-C5 -68°; C2-C3-C7-C8 178°; C3-C7-C8-C9 55°; C7-C8-C9-C10 -123°	1.14
4	C1-C2-C3-C4 9°; C2-C3-C4-C5 173°; C2-C3-C7-C8 -61°; C3-C7-C8-C9 -177°; C7-C8-C9-C10 -114°	1.33
5	C1-C2-C3-C4 -115°; C2-C3-C4-C5 -67°; C2-C3-C7-C8 -157°; C3-C7-C8-C9 175°; C7-C8-C9-C10 5°	1.35

F[C@H]1COC[C@@H]2NCNC[C@H]12:

conformer	shape	ΔE (kcal/mol)
1	F1 on C2 axial; N7 on C6 equatorial; C10 on C11 axial; C5 on C6 axial; C2 on C11 equatorial	0.00
2	differs in other angles	1.41
3	differs in other angles	2.87
4	differs in other angles	5.36
5	differs in other angles	7.25